Acidities (computed, gas phase, 298.15 K, from a machine-learned potential, ±2 kJ/mol)

CC(=O)NN1CCC(N)CC1=O:

ion formed: atom, deprotonation enthalpy (kJ/mol)
CC(=O)[N-]N1CCC(N)CC1=O: N, 1445.7
CC(=O)NN1CCC(N)[CH-]C1=O: C, 1508.2
[CH2-]C(=O)NN1CCC(N)CC1=O: C, 1523.8
CC(=O)NN1CCC([NH-])CC1=O: N, 1592.4

CC(=O)NN1CCC(O)CC1=O:

CC(=O)[N-]N1CCC(O)CC1=O: N, 1431.1
CC(=O)NN1CCC(O)[CH-]C1=O: C, 1487.5
CC(=O)NN1CCC([O-])CC1=O: O, 1498.6
[CH2-]C(=O)NN1CCC(O)CC1=O: C, 1505.0

CC(=O)NN1CCC(OC(C)=O)CC1=O:

CC(=O)[N-]N1CCC(OC(C)=O)CC1=O: N, 1448.9
CC(=O)NN1CCC(OC(C)=O)[CH-]C1=O: C, 1484.8
[CH2-]C(=O)OC1CCN(NC(C)=O)C(=O)C1: C, 1512.9
[CH2-]C(=O)NN1CCC(OC(C)=O)CC1=O: C, 1530.4

CC(=O)NN1CCC(S(C)(=O)=O)CC1=O:

CC(=O)[N-]N1CCC(S(C)(=O)=O)CC1=O: N, 1407.2
CC(=O)NN1CCC(S(C)(=O)=O)[CH-]C1=O: C, 1466.9
[CH2-]S(=O)(=O)C1CCN(NC(C)=O)C(=O)C1: C, 1484.1
CC(=O)NN1CC[C-](S(C)(=O)=O)CC1=O: C, 1495.9
[CH2-]C(=O)NN1CCC(S(C)(=O)=O)CC1=O: C, 1495.9

CC(=O)NN1CCC(S)CC1=O:

CC(=O)NN1CCC([S-])CC1=O: S, 1416.6
CC(=O)[N-]N1CCC(S)CC1=O: N, 1445.2
CC(=O)NN1CCC(S)[CH-]C1=O: C, 1484.3
[CH2-]C(=O)NN1CCC(S)CC1=O: C, 1507.1

CC(=O)NN1CCC([N+](=O)[O-])CC1=O:

CC(=O)[N-]N1CCC([N+](=O)[O-])CC1=O: N, 1426.2
CC(=O)NN1CC[C-]([N+](=O)[O-])CC1=O: C, 1440.9
CC(=O)NN1CCC([N+](=O)[O-])[CH-]C1=O: C, 1450.3
[CH2-]C(=O)NN1CCC([N+](=O)[O-])CC1=O: C, 1512.0

CC(=O)NN1CCCCC1=O:

CC(=O)[N-]N1CCCCC1=O: N, 1462.7
CC(=O)NN1CCC[CH-]C1=O: C, 1523.0
[CH2-]C(=O)NN1CCCCC1=O: C, 1541.5

CC(=O)OC1CCN(C(C)(C)C)C(=O)C1:

[CH2-]C(=O)OC1CCN(C(C)(C)C)C(=O)C1: C, 1522.9